Enthalpies of isomers of C4H6BClO2 (calculated, gas phase, 298.15 K, ±0.18 kcal/mol):

isomer: ΔH relative to the lowest isomer listed (kcal/mol)
- C=C(/C=C/Cl)B(O)O: 0.0
- C=C(/C=C\Cl)B(O)O: 1.3